## Proton affinities, computed (isolated molecules, 298.15 K, machine-learned potential, ±2 kJ/mol)

### C#Cc1ccnc(Br)c1

ion formed: atom | proton affinity (kJ/mol)
C#Cc1cc[nH+]c(Br)c1: N | 907

### NC(=O)CC(=O)Nc1ccccc1

NC(=O)CC(=[OH+])Nc1ccccc1: O | 925

### O=C(O)c1ccc2cc[nH]c2c1

OC(=[OH+])c1ccc2cc[nH]c2c1: O | 866

### CC(=O)c1ccc(S(C)(=O)=O)cn1

CC(=O)c1ccc(S(C)(=O)=O)c[nH+]1: N | 899
CC(=[OH+])c1ccc(S(C)(=O)=O)cn1: O | 845
CC(=O)c1ccc(S(C)(=O)=[OH+])cn1: O | 796

### N=CC=CC1CCC1

[NH2+]=CC=CC1CCC1: N | 952